**Effects of one substituent, computed (gas phase, 298.15 K, from a machine-learned potential, ±0.6 kcal/mol)**

**Bond dissociation enthalpy**

substituent	molecule	product	bond dissociation enthalpy (kcal/mol)
phenyl	FC(F)(F)c1ccnc(-c2ccccc2)n1	FC(F)(F)c1c[c]nc(-c2ccccc2)n1 + [H]	106.0
isopropyl	CC(C)c1nccc(C(F)(F)F)n1	CC(C)c1n[c]cc(C(F)(F)F)n1 + [H]	106.7
ethyl	CCc1nccc(C(F)(F)F)n1	CCc1n[c]cc(C(F)(F)F)n1 + [H]	106.9
aminomethyl	NCc1nccc(C(F)(F)F)n1	NCc1n[c]cc(C(F)(F)F)n1 + [H]	106.9
acetamido	CC(=O)Nc1nccc(C(F)(F)F)n1	CC(=O)Nc1n[c]cc(C(F)(F)F)n1 + [H]	107.0
amino	Nc1nccc(C(F)(F)F)n1	Nc1n[c]cc(C(F)(F)F)n1 + [H]	107.1
acetyl	CC(=O)c1nccc(C(F)(F)F)n1	CC(=O)c1n[c]cc(C(F)(F)F)n1 + [H]	107.2
hydroxymethyl	OCc1nccc(C(F)(F)F)n1	OCc1n[c]cc(C(F)(F)F)n1 + [H]	107.5
bromo	FC(F)(F)c1ccnc(Br)n1	FC(F)(F)c1c[c]nc(Br)n1 + [H]	108.2
chloro	FC(F)(F)c1ccnc(Cl)n1	FC(F)(F)c1c[c]nc(Cl)n1 + [H]	108.2
trifluoromethyl	FC(F)(F)c1ccnc(C(F)(F)F)n1	FC(F)(F)c1c[c]nc(C(F)(F)F)n1 + [H]	108.5
cyano	N#Cc1nccc(C(F)(F)F)n1	N#Cc1n[c]cc(C(F)(F)F)n1 + [H]	108.7

substituent	molecule	product	bond dissociation enthalpy (kcal/mol)
methoxycarbonyl	COC(=O)C(NC(=O)c1ccccc1)SC	COC(=O)[C](NC(=O)c1ccccc1)SC + [H]	83.4
carboxy	CSC(NC(=O)c1ccccc1)C(=O)O	CS[C](NC(=O)c1ccccc1)C(=O)O + [H]	83.6
acetyl	CSC(NC(=O)c1ccccc1)C(C)=O	CS[C](NC(=O)c1ccccc1)C(C)=O + [H]	85.7
carbamoyl	CSC(NC(=O)c1ccccc1)C(N)=O	CS[C](NC(=O)c1ccccc1)C(N)=O + [H]	88.9
methylsulfonyl	CSC(NC(=O)c1ccccc1)S(C)(=O)=O	CS[C](NC(=O)c1ccccc1)S(C)(=O)=O + [H]	89.9
hydroxymethyl	CSC(CO)NC(=O)c1ccccc1	CS[C](CO)NC(=O)c1ccccc1 + [H]	90.6
aminomethyl	CSC(CN)NC(=O)c1ccccc1	CS[C](CN)NC(=O)c1ccccc1 + [H]	91.0
H	CSCNC(=O)c1ccccc1	CS[CH]NC(=O)c1ccccc1 + [H]	91.1
ethyl	CCC(NC(=O)c1ccccc1)SC	CC[C](NC(=O)c1ccccc1)SC + [H]	92.7
methyl	CSC(C)NC(=O)c1ccccc1	CS[C](C)NC(=O)c1ccccc1 + [H]	92.8
isopropyl	CSC(NC(=O)c1ccccc1)C(C)C	CS[C](NC(=O)c1ccccc1)C(C)C + [H]	92.9
tert-butyl	CSC(NC(=O)c1ccccc1)C(C)(C)C	CS[C](NC(=O)c1ccccc1)C(C)(C)C + [H]	94.9

**Hydrogenation of the C=O bond with [H][H]**

substituent	molecule	product	reaction enthalpy (kcal/mol)
nitro	N#CCC(=O)C[N+](=O)[O-]	N#CCC(O)C[N+](=O)[O-]	-22.9
chloro	N#CCC(=O)CCl	N#CCC(O)CCl	-21.0
acetamido	CC(=O)NCC(=O)CC#N	CC(=O)NCC(O)CC#N	-20.9
trifluoromethyl	N#CCC(=O)CC(F)(F)F	N#CCC(O)CC(F)(F)F	-20.3
acetoxy	CC(=O)OCC(=O)CC#N	CC(=O)OCC(O)CC#N	-19.8
dimethylamino	CN(C)CC(=O)CC#N	CN(C)CC(O)CC#N	-19.2
aminomethyl	N#CCC(=O)CCN	N#CCC(O)CCN	-18.7
hydroxy	N#CCC(=O)CO	N#CCC(O)CO	-18.1
phenyl	N#CCC(=O)Cc1ccccc1	N#CCC(O)Cc1ccccc1	-17.6
4-methylphenyl	Cc1ccc(CC(=O)CC#N)cc1	Cc1ccc(CC(O)CC#N)cc1	-17.5
allyl	C=CCCC(=O)CC#N	C=CCCC(O)CC#N	-17.2
carboxymethyl	N#CCC(=O)CCC(=O)O	N#CCC(O)CCC(=O)O	-15.8